## Computed proton affinities (gas phase, 298.15 K, ±2 kJ/mol)

### COC(=O)C(O)OC(C)=O

ion formed	atom	proton affinity (kJ/mol)
COC(=[OH+])C(O)OC(C)=O	O	845
COC(=O)C(O)OC(C)=[OH+]	O	841

### COC(=O)C(O)SC

ion formed	atom	proton affinity (kJ/mol)
COC(=[OH+])C(O)SC	O	836
COC(=O)C(O)[SH+]C	S	826
COC(=O)C([OH2+])SC	O	803
C[OH+]C(=O)C(O)SC	O	757

### COC(=O)COC(=O)C(O)C(=O)OC

ion formed	atom	proton affinity (kJ/mol)
COC(=O)COC(=O)C(O)C(=[OH+])OC	O	880
COC(=O)C(O)C(=O)OCC(=[OH+])OC	O	858
COC(=O)COC(=O)C([OH2+])C(=O)OC	O	857
COC(=O)COC(=[OH+])C(O)C(=O)OC	O	842

### COC(=O)COC(=O)C(O)C(C)C

ion formed	atom	proton affinity (kJ/mol)
COC(=O)COC(=[OH+])C(O)C(C)C	O	852
COC(=[OH+])COC(=O)C(O)C(C)C	O	844
COC(=O)COC(=O)C([OH2+])C(C)C	O	842
COC(=O)C[OH+]C(=O)C(O)C(C)C	O	790

### COC(=O)COC(=O)C(O)C(F)(F)F

ion formed	atom	proton affinity (kJ/mol)
COC(=[OH+])COC(=O)C(O)C(F)(F)F	O	813
COC(=O)COC(=[OH+])C(O)C(F)(F)F	O	808

### COC(=O)COC(=O)C(O)C(N)=O

ion formed	atom	proton affinity (kJ/mol)
COC(=O)COC(=O)C(O)C(N)=[OH+]	O	912

### COC(=O)COC(=O)C(O)C=O

ion formed	atom	proton affinity (kJ/mol)
COC(=[OH+])COC(=O)C(O)C=O	O	857
COC(=O)COC(=[OH+])C(O)C=O	O	830
COC(=O)COC(=O)C(O)C=[OH+]	O	827
C[OH+]C(=O)COC(=O)C(O)C=O	O	791
COC(=O)C[OH+]C(=O)C(O)C=O	O	769

### COC(=O)COC(=O)C(O)CN

ion formed	atom	proton affinity (kJ/mol)
COC(=O)COC(=O)C(O)C[NH3+]	N	979

### COC(=O)COC(=O)C(O)Cl

ion formed	atom	proton affinity (kJ/mol)
COC(=[OH+])COC(=O)C(O)Cl	O	818
COC(=O)COC(=[OH+])C(O)Cl	O	810

### COC(=O)COC(=O)C(O)F

ion formed	atom	proton affinity (kJ/mol)
COC(=[OH+])COC(=O)C(O)F	O	816
COC(=O)COC(=[OH+])C(O)F	O	805

### COC(=O)COC(=O)C(O)NC(C)=O

ion formed	atom	proton affinity (kJ/mol)
COC(=O)COC(=O)C(O)NC(C)=[OH+]	O	930
COC(=[OH+])COC(=O)C(O)NC(C)=O	O	878

### COC(=O)COC(=O)C(O)OC

ion formed	atom	proton affinity (kJ/mol)
COC(=O)COC(=O)C(O)[OH+]C	O	861
COC(=[OH+])COC(=O)C(O)OC	O	841
COC(=O)COC(=[OH+])C(O)OC	O	839
COC(=O)C[OH+]C(=O)C(O)OC	O	777